Reaction enthalpies from bond strengths, calculated (gas phase, 298.15 K, bond dissociation enthalpies in kJ/mol, from a machine-learned potential, ±2 kJ/mol)

CSc1ccc(N=[N+]=[N-])cc1 + hydrogen fluoride, F -> fluoromethane, CF + [N-]=[N+]=Nc1ccc(S)cc1: ΔH 54.4 kJ/mol
  broken: C-S in CSc1ccc(N=[N+]=[N-])cc1 275.6, F-H in hydrogen fluoride, F 570.3
  formed: C-F in fluoromethane, CF 461.5, S-H in [N-]=[N+]=Nc1ccc(S)cc1 330.0

CSc1ccc(NC(C)=O)cc1 + hydrogen chloride, Cl -> CSc1ccc(NC(C)=O)cc1Cl + hydrogen, [H][H]: ΔH 64.8 kJ/mol
  broken: C-H in CSc1ccc(NC(C)=O)cc1 466.2, Cl-H in hydrogen chloride, Cl 431.1
  formed: C-Cl in CSc1ccc(NC(C)=O)cc1Cl 397.1, H-H in hydrogen, [H][H] 435.4

CSc1ccc(OS(=O)(=O)O)cc1 + methane, C -> CSc1ccc(C)cc1 + O=S(=O)(O)O: ΔH -24.0 kJ/mol
  broken: C-O in CSc1ccc(OS(=O)(=O)O)cc1 428.0, C-H in methane, C 438.0
  formed: C-C in CSc1ccc(C)cc1 430.9, O-H in O=S(=O)(O)O 459.1